Calculated bond strengths of CC#CC(CC(F)F)C(=O)O (gas phase, 298.15 K, machine-learned potential, ±2 kJ/mol)

bond: radicals formed; bond dissociation enthalpy (kJ/mol)
- C-C: [CH3] + [C]#CC(CC(F)F)C(=O)O; 531
- C-F: CC#CC(C[CH]F)C(=O)O + [F]; 506
- C-C: [C]#CC + O=C(O)[CH]CC(F)F; 483
- O-H: CC#CC(CC(F)F)C([O])=O + [H]; 460
- C-O: CC#CC([C]=O)CC(F)F + [OH]; 457
- C-H: CC#CC([CH]C(F)F)C(=O)O + [H]; 432
- C-H: CC#CC(C[C](F)F)C(=O)O + [H]; 427
- C-C: [CH2]C(C#CC)C(=O)O + F[CH]F; 408
- C-H: [CH2]C#CC(CC(F)F)C(=O)O + [H]; 383
- C-H: CC#C[C](CC(F)F)C(=O)O + [H]; 342
- C-C: CC#C[CH]CC(F)F + O=[C]O; 327
- C-C: CC#C[CH]C(=O)O + [CH2]C(F)F; 315